Conformers, computed (gas phase, atoms numbered as in the SMILES, hydrogens last, ±0.1 kcal/mol)

CS[C@@]1(O)CC[C@@H](S[C@@H](C(F)F)P(C)C)[C@@H]1N:

| conformer | shape | relative energy (kcal/mol) |
| --- | --- | --- |
| 1 | C1-S2-C3-O4 -55°; S2-C3-O4-H21 -82°; C6-C7-S8-C9 -75°; C7-S8-C9-C10 98°; S8-C9-C10-F11 79°; hydrogen bond O4-H···N17 2.09 Å | 0.00 |
| 2 | C1-S2-C3-O4 -56°; S2-C3-O4-H21 -80°; C6-C7-S8-C9 -80°; C7-S8-C9-C10 88°; S8-C9-C10-F11 -162°; hydrogen bond O4-H···N17 2.14 Å | 0.06 |
| 3 | C1-S2-C3-O4 -56°; S2-C3-O4-H21 -81°; C6-C7-S8-C9 -85°; C7-S8-C9-C10 99°; S8-C9-C10-F11 -57°; hydrogen bond O4-H···N17 2.13 Å | 0.41 |
| 4 | C1-S2-C3-O4 -61°; S2-C3-O4-H21 -53°; C6-C7-S8-C9 -131°; C7-S8-C9-C10 -65°; S8-C9-C10-F11 91° | 0.90 |
| 5 | C1-S2-C3-O4 -55°; S2-C3-O4-H21 -84°; C6-C7-S8-C9 -75°; C7-S8-C9-C10 -50°; S8-C9-C10-F11 -42°; hydrogen bond O4-H···N17 2.03 Å | 0.93 |

CS[C@@]1(O)CC[C@@H](S[C@H](C(F)F)P(C)C)[C@H]1N:

| conformer | shape | relative energy (kcal/mol) |
| --- | --- | --- |
| 1 | C1-S2-C3-O4 56°; S2-C3-O4-H21 57°; C6-C7-S8-C9 -167°; C7-S8-C9-C10 -115°; S8-C9-C10-F11 66° | 0.00 |
| 2 | C1-S2-C3-O4 56°; S2-C3-O4-H21 60°; C6-C7-S8-C9 39°; C7-S8-C9-C10 -99°; S8-C9-C10-F11 63° | 2.86 |
| 3 | C1-S2-C3-O4 -67°; S2-C3-O4-H21 -50°; C6-C7-S8-C9 -178°; C7-S8-C9-C10 -109°; S8-C9-C10-F11 169° | 2.90 |
| 4 | C1-S2-C3-O4 -67°; S2-C3-O4-H21 -48°; C6-C7-S8-C9 -169°; C7-S8-C9-C10 42°; S8-C9-C10-F11 52° | 3.05 |
| 5 | C1-S2-C3-O4 56°; S2-C3-O4-H21 58°; C6-C7-S8-C9 -147°; C7-S8-C9-C10 -67°; S8-C9-C10-F11 -44° | 3.07 |